**Computed geometry and vibrations (isolated molecules, Å, at the energy minimum)**

COC/C=C(/O)CCl, C5H9ClO2:

Frequencies (harmonic, cm-1): 43, 69, 104, 120, 220, 229, 257, 344, 396, 405, 443, 541, 628, 761, 837, 846, 931, 978, 1015, 1113, 1156, 1178, 1186, 1225, 1249, 1268, 1287, 1309, 1400, 1428, 1478, 1479, 1499, 1515, 1535, 1746, 2973, 2992, 3030, 3048, 3104, 3143, 3188, 3199, 3783
Zero-point energy: 362.9 kJ/mol
Entropy at 298.15 K (vibrations below 60 cm^-1 counted as 60): 406.8 J/(mol K)
Rotational constants (GHz): 2.857, 0.835, 0.694

17
COC/C=C(/O)CCl C5H9ClO2
H -0.849 1.264 0.015
C -0.466 -0.475 -1.196
O 1.421 -1.174 -2.384
H -1.198 -0.397 3.147
H 2.294 -0.810 -2.563
Cl 3.012 1.182 -1.352
H 2.374 -0.520 0.129
H -1.229 1.199 2.362
H 1.294 0.880 0.245
H -2.227 0.187 -0.200
H -2.577 0.066 2.127
C 1.804 0.212 -0.437
C -1.493 0.142 2.252
O -0.814 -0.444 1.164
C -1.143 0.208 -0.053
H -1.060 -1.060 -1.884
C 0.857 -0.460 -1.372

C#Cc1nc(C)cs1, C6H5NS:

Frequencies (harmonic, cm-1): 124, 133, 140, 239, 319, 390, 472, 525, 566, 571, 630, 650, 674, 727, 750, 883, 983, 1019, 1066, 1141, 1186, 1340, 1416, 1475, 1486, 1494, 1566, 2172, 3051, 3124, 3140, 3254, 3464
Zero-point energy: 240.3 kJ/mol
Entropy at 298.15 K (vibrations below 60 cm^-1 counted as 60): 361.6 J/(mol K)
Rotational constants (GHz): 3.633, 1.319, 0.974

13
C#Cc1nc(C)cs1 C6H5NS
S 1.855 -0.792 -0.157
C 0.451 -1.487 0.522
C 2.110 2.654 -1.716
H -2.276 -0.133 1.655
C -1.992 -0.879 0.916
H -2.698 -0.813 0.089
H -2.069 -1.866 1.365
H 2.584 3.471 -2.200
N -0.315 0.580 -0.163
H 0.460 -2.476 0.946
C 1.554 1.736 -1.167
C 0.941 0.628 -0.523
C -0.604 -0.623 0.432

C=CCNCC1CC1, C7H13N:

Frequencies (harmonic, cm-1): 51, 73, 113, 120, 175, 274, 310, 401, 430, 484, 656, 783, 804, 832, 843, 916, 941, 943, 953, 968, 1022, 1027, 1050, 1076, 1125, 1140, 1148, 1167, 1203, 1204, 1224, 1257, 1308, 1312, 1332, 1381, 1438, 1466, 1473, 1491, 1507, 1515, 1522, 1696, 2927, 2952, 3038, 3047, 3139, 3142, 3147, 3165, 3175, 3228, 3236, 3241, 3504
Zero-point energy: 497.0 kJ/mol
Entropy at 298.15 K (vibrations below 60 cm^-1 counted as 60): 394.1 J/(mol K)
Rotational constants (GHz): 6.981, 0.739, 0.711

21
C=CCNCC1CC1 C7H13N
H 0.590 -2.353 -0.948
C 1.299 -2.765 1.104
H 1.884 -0.217 -0.493
C -0.180 -2.487 1.117
H -1.695 3.634 0.314
H 1.624 -3.758 0.837
H -2.657 3.804 -1.254
H -1.250 2.113 -2.311
H 1.090 -0.099 1.076
C -1.852 3.330 -0.713
C 0.952 -0.435 0.034
H -0.850 -3.294 0.864
H -1.002 0.035 -0.208
N -0.119 0.280 -0.641
H 1.907 -2.272 1.848
H -0.550 -1.807 1.872
H 0.996 1.955 -1.097
C 0.055 1.725 -0.589
H 0.143 2.108 0.439
C 0.688 -1.911 0.034
C -1.074 2.413 -1.285

Nc1ccc([C@@H]2NC(=O)[C@H]2CCl)cc1, C10H11ClN2O:

Frequencies (harmonic, cm-1): 24, 35, 60, 82, 119, 194, 202, 229, 283, 296, 326, 379, 404, 416, 440, 510, 552, 577, 624, 647, 657, 735, 748, 788, 796, 832, 843, 849, 894, 948, 958, 975, 998, 1032, 1038, 1094, 1131, 1145, 1160, 1188, 1197, 1209, 1240, 1278, 1290, 1308, 1316, 1356, 1362, 1386, 1404, 1475, 1493, 1562, 1635, 1658, 1676, 1849, 3054, 3088, 3110, 3156, 3169, 3171, 3185, 3188, 3569, 3619, 3671
Zero-point energy: 519.7 kJ/mol
Entropy at 298.15 K (vibrations below 60 cm^-1 counted as 60): 479.2 J/(mol K)
Rotational constants (GHz): 0.940, 0.364, 0.280

25
Nc1ccc([C@@H]2NC(=O)[C@H]2CCl)cc1 C10H11ClN2O
H -0.021 -2.191 0.257
C 0.337 -1.361 -1.759
O 2.671 -1.867 -2.632
C -1.114 0.018 1.162
H -0.388 -2.508 -3.427
H -0.632 4.331 2.042
H -0.224 -3.434 -1.926
H 1.886 1.007 -0.032
H -1.768 -0.845 1.192
C -1.514 1.198 1.771
Cl -2.226 -2.212 -1.989
C 0.110 -0.072 0.502
H -2.466 1.246 2.284
C 0.929 1.054 0.471
N 1.914 -1.573 -0.418
C -0.492 -2.468 -2.348
C 0.481 -1.339 -0.206
C -0.692 2.326 1.736
H 0.069 -0.392 -2.174
C 0.538 2.238 1.082
H 1.192 3.100 1.058
H 2.675 -1.723 0.224
H -2.055 3.613 2.511
N -1.062 3.495 2.401
C 1.853 -1.642 -1.780